## Calculated bond strengths (isolated molecules, 298.15 K, some bonds left out, ±0.5 kcal/mol)

### CN(C)C1CCN(C2CC2)CC1

| bond | radicals formed | bond dissociation enthalpy (kcal/mol) |
| --- | --- | --- |
| C-N | [CH3] (methyl radical) + C[N]C1CCN(C2CC2)CC1 | 77.0 |
| C-N | C[N]C + [CH]1CCN(C2CC2)CC1 | 77.9 |
| C-H | [CH2]N(C)C1CCN(C2CC2)CC1 + [H] (hydrogen atom) | 91.3 |
| C-H | CN(C)[C]1CCN(C2CC2)CC1 + [H] (hydrogen atom) | 92.0 |
| C-N | CN(C)C1CC[N]CC1 + [CH]1CC1 | 92.1 |
| C-H | CN(C)C1C[CH]N(C2CC2)CC1 + [H] (hydrogen atom) | 92.4 |
| C-H | CN(C)C1CCN([C]2CC2)CC1 + [H] (hydrogen atom) | 99.5 |
| C-H | CN(C)C1[CH]CN(C2CC2)CC1 + [H] (hydrogen atom) | 100.3 |
| C-H | CN(C)C1CCN(C2[CH]C2)CC1 + [H] (hydrogen atom) | 109.4 |

### CN(C)C1CCN(CN)CC1

| bond | radicals formed | bond dissociation enthalpy (kcal/mol) |
| --- | --- | --- |
| C-N | CN(C)C1CC[N]CC1 + [CH2]N | 76.7 |
| C-N | [CH3] (methyl radical) + C[N]C1CCN(CN)CC1 | 76.8 |
| C-N | C[N]C + NCN1CC[CH]CC1 | 77.7 |
| C-N | [CH2]N1CCC(N(C)C)CC1 + [NH2] (amino radical) | 80.3 |
| C-H | [CH2]N(C)C1CCN(CN)CC1 + [H] (hydrogen atom) | 91.3 |
| C-H | CN(C)[C]1CCN(CN)CC1 + [H] (hydrogen atom) | 91.7 |
| C-H | CN(C)C1C[CH]N(CN)CC1 + [H] (hydrogen atom) | 92.1 |
| C-H | CN(C)C1CCN([CH]N)CC1 + [H] (hydrogen atom) | 92.4 |
| C-H | CN(C)C1[CH]CN(CN)CC1 + [H] (hydrogen atom) | 100.4 |
| N-H | CN(C)C1CCN(C[NH])CC1 + [H] (hydrogen atom) | 100.5 |

### CN(C)C1CCN(Cl)CC1

| bond | radicals formed | bond dissociation enthalpy (kcal/mol) |
| --- | --- | --- |
| Cl-N | CN(C)C1CC[N]CC1 + [Cl] (chlorine atom) | 59.6 |
| C-N | [CH3] (methyl radical) + C[N]C1CCN(Cl)CC1 | 77.3 |
| C-N | C[N]C + ClN1CC[CH]CC1 | 78.0 |
| C-H | [CH2]N(C)C1CCN(Cl)CC1 + [H] (hydrogen atom) | 91.7 |
| C-H | CN(C)[C]1CCN(Cl)CC1 + [H] (hydrogen atom) | 91.8 |
| C-H | CN(C)C1[CH]CN(Cl)CC1 + [H] (hydrogen atom) | 99.9 |

### CN(C)C1CCN(N(C)C)CC1

| bond | radicals formed | bond dissociation enthalpy (kcal/mol) |
| --- | --- | --- |
| N-N | CN(C)C1CC[N]CC1 + C[N]C | 57.7 |
| C-N | C[N]N1CCC(N(C)C)CC1 + [CH3] (methyl radical) | 63.8 |
| C-N | [CH3] (methyl radical) + C[N]C1CCN(N(C)C)CC1 | 76.8 |
| C-N | C[N]C + CN(C)N1CC[CH]CC1 | 77.8 |
| C-H | [CH2]N(C)C1CCN(N(C)C)CC1 + [H] (hydrogen atom) | 91.2 |
| C-H | CN(C)[C]1CCN(N(C)C)CC1 + [H] (hydrogen atom) | 91.9 |
| C-H | CN(C)C1C[CH]N(N(C)C)CC1 + [H] (hydrogen atom) | 92.0 |
| C-H | [CH2]N(C)N1CCC(N(C)C)CC1 + [H] (hydrogen atom) | 92.4 |
| C-H | CN(C)C1[CH]CN(N(C)C)CC1 + [H] (hydrogen atom) | 100.2 |

### CN(C)C1CCN(O)CC1

| bond | radicals formed | bond dissociation enthalpy (kcal/mol) |
| --- | --- | --- |
| N-O | CN(C)C1CC[N]CC1 + [OH] (hydroxyl radical) | 63.6 |
| O-H | CN(C)C1CCN([O])CC1 + [H] (hydrogen atom) | 74.9 |
| C-N | [CH3] (methyl radical) + C[N]C1CCN(O)CC1 | 77.1 |
| C-N | C[N]C + ON1CC[CH]CC1 | 77.9 |
| C-H | [CH2]N(C)C1CCN(O)CC1 + [H] (hydrogen atom) | 91.6 |
| C-H | CN(C)[C]1CCN(O)CC1 + [H] (hydrogen atom) | 91.9 |
| C-H | CN(C)C1C[CH]N(O)CC1 + [H] (hydrogen atom) | 95.1 |
| C-H | CN(C)C1[CH]CN(O)CC1 + [H] (hydrogen atom) | 100.0 |

### CN(C)C1CCN(S(C)(=O)=O)CC1

| bond | radicals formed | bond dissociation enthalpy (kcal/mol) |
| --- | --- | --- |
| N-S | CN(C)C1CC[N]CC1 + C[S](=O)=O | 72.7 |
| C-S | CN(C)C1CCN([S](=O)=O)CC1 + [CH3] (methyl radical) | 73.4 |
| C-N | C[N]C + CS(=O)(=O)N1CC[CH]CC1 | 77.8 |
| C-N | [CH3] (methyl radical) + C[N]C1CCN(S(C)(=O)=O)CC1 | 78.2 |
| C-H | CN(C)[C]1CCN(S(C)(=O)=O)CC1 + [H] (hydrogen atom) | 91.7 |
| C-H | [CH2]N(C)C1CCN(S(C)(=O)=O)CC1 + [H] (hydrogen atom) | 92.5 |
| C-H | CN(C)C1C[CH]N(S(C)(=O)=O)CC1 + [H] (hydrogen atom) | 94.4 |
| C-H | CN(C)C1[CH]CN(S(C)(=O)=O)CC1 + [H] (hydrogen atom) | 100.6 |
| C-H | [CH2]S(=O)(=O)N1CCC(N(C)C)CC1 + [H] (hydrogen atom) | 103.5 |

### CN(C)C1CCN([N+](=O)[O-])CC1

| bond | radicals formed | bond dissociation enthalpy (kcal/mol) |
| --- | --- | --- |
| N-N | CN(C)C1CC[N]CC1 + O=[N+][O-] | 48.7 |
| C-N | [CH3] (methyl radical) + C[N]C1CCN([N+](=O)[O-])CC1 | 77.3 |
| C-N | C[N]C + O=[N+]([O-])N1CC[CH]CC1 | 77.4 |
| C-H | CN(C)[C]1CCN([N+](=O)[O-])CC1 + [H] (hydrogen atom) | 91.6 |
| C-H | CN(C)C1C[CH]N([N+](=O)[O-])CC1 + [H] (hydrogen atom) | 92.7 |
| C-H | [CH2]N(C)C1CCN([N+](=O)[O-])CC1 + [H] (hydrogen atom) | 93.0 |
| C-H | CN(C)C1[CH]CN([N+](=O)[O-])CC1 + [H] (hydrogen atom) | 100.0 |

### CN(C)C1CCNCC1

| bond | radicals formed | bond dissociation enthalpy (kcal/mol) |
| --- | --- | --- |
| C-N | [CH3] (methyl radical) + C[N]C1CCNCC1 | 76.9 |
| C-N | C[N]C + [CH]1CCNCC1 | 77.6 |
| C-H | [CH2]N(C)C1CCNCC1 + [H] (hydrogen atom) | 91.3 |
| C-H | CN(C)[C]1CCNCC1 + [H] (hydrogen atom) | 91.8 |
| C-H | CN(C)C1C[CH]NCC1 + [H] (hydrogen atom) | 92.1 |
| N-H | CN(C)C1CC[N]CC1 + [H] (hydrogen atom) | 95.2 |
| C-H | CN(C)C1[CH]CNCC1 + [H] (hydrogen atom) | 99.5 |